Vibrations of O=C(O)Cc1ncc2c(c1/N=C/[C@@H]1CCCCC[C@@H]1S)SCC2, C17H22N2O2S2, calculated (gas phase, harmonic)

Harmonic vibrations (cm^-1): 14, 26, 38, 46, 50, 54, 89, 96, 120, 136, 142, 160, 183, 188, 212, 244, 270, 284, 289, 309, 316, 331, 367, 371, 390, 420, 461, 482, 506, 507, 532, 549, 573, 580, 605, 615, 659, 659, 682, 693, 695, 753, 758, 782, 801, 854, 865, 870, 890, 911, 922, 930, 945, 955, 980, 987, 994, 1004, 1010, 1037, 1043, 1079, 1088, 1122, 1151, 1151, 1162, 1173, 1180, 1183, 1194, 1221, 1228, 1234, 1255, 1262, 1276, 1286, 1295, 1298, 1309, 1321, 1328, 1341, 1345, 1360, 1371, 1382, 1393, 1399, 1408, 1411, 1414, 1439, 1442, 1477, 1484, 1485, 1487, 1493, 1495, 1503, 1512, 1602, 1620, 1703, 1804, 2692, 3020, 3021, 3028, 3031, 3032, 3036, 3039, 3044, 3058, 3062, 3064, 3067, 3068, 3072, 3078, 3088, 3103, 3126, 3140, 3172, 3764
Zero-point energy: 970.3 kJ/mol
Entropy at 298.15 K (vibrations below 60 cm^-1 counted as 60): 654.1 J/(mol K)
Rotational constants (GHz): 0.334, 0.154, 0.115